**Computed bond lengths and angles (gas phase, atoms numbered as in the SMILES, hydrogens last)**

**C1CC[C@H]([C@@H](NCN2CCC[C@H]3CCCC[C@H]32)NC2CCC2)NC1**

{"bond": "C1-C2", "length_angstrom": 1.525}
{"bond": "C2-C3", "length_angstrom": 1.526}
{"bond": "C3-C4", "length_angstrom": 1.525}
{"bond": "C4-C5", "length_angstrom": 1.526}
{"bond": "C5-N6", "length_angstrom": 1.462}
{"bond": "N6-C7", "length_angstrom": 1.465}
{"bond": "C7-N8", "length_angstrom": 1.435}
{"bond": "N8-C9", "length_angstrom": 1.454}
{"bond": "C9-C10", "length_angstrom": 1.518}
{"bond": "C10-C11", "length_angstrom": 1.540}
{"bond": "C11-C12", "length_angstrom": 1.532}
{"bond": "C12-C13", "length_angstrom": 1.531}
{"bond": "C13-C14", "length_angstrom": 1.527}
{"bond": "C14-C15", "length_angstrom": 1.525}
{"bond": "C15-C16", "length_angstrom": 1.525}
{"bond": "C16-C17", "length_angstrom": 1.526}
{"bond": "C5-N18", "length_angstrom": 1.449}
{"bond": "N18-C19", "length_angstrom": 1.446}
{"bond": "C19-C20", "length_angstrom": 1.546}
{"bond": "C20-C21", "length_angstrom": 1.545}
{"bond": "C21-C22", "length_angstrom": 1.545}
{"bond": "C4-N23", "length_angstrom": 1.467}
{"bond": "N23-C24", "length_angstrom": 1.462}
{"bond": "C24-C1", "length_angstrom": 1.525}
{"bond": "C17-N8", "length_angstrom": 1.474}
{"bond": "C22-C19", "length_angstrom": 1.537}
{"bond": "C17-C12", "length_angstrom": 1.531}

{"angle": "C2-C1-C24", "value_degrees": 110.3}
{"angle": "C1-C2-C3", "value_degrees": 110.7}
{"angle": "C2-C3-C4", "value_degrees": 110.5}
{"angle": "C3-C4-C5", "value_degrees": 112.4}
{"angle": "C3-C4-N23", "value_degrees": 112.6}
{"angle": "C5-C4-N23", "value_degrees": 108.9}
{"angle": "C4-C5-N6", "value_degrees": 111.1}
{"angle": "C4-C5-N18", "value_degrees": 109.2}
{"angle": "N6-C5-N18", "value_degrees": 110.1}
{"angle": "C5-N6-C7", "value_degrees": 114.2}
{"angle": "N6-C7-N8", "value_degrees": 113.7}
{"angle": "C7-N8-C9", "value_degrees": 113.8}
{"angle": "C7-N8-C17", "value_degrees": 113.2}
{"angle": "C9-N8-C17", "value_degrees": 115.4}

**Cc1ccc(C2=C[C@H]2[SiH3])cc1**

{"bond": "C1-C2", "length_angstrom": 1.502}
{"bond": "C2:C3", "length_angstrom": 1.393}
{"bond": "C3:C4", "length_angstrom": 1.389}
{"bond": "C4:C5", "length_angstrom": 1.396}
{"bond": "C5-C6", "length_angstrom": 1.440}
{"bond": "C6=C7", "length_angstrom": 1.295}
{"bond": "C7-C8", "length_angstrom": 1.526}
{"bond": "C8-Si9", "length_angstrom": 1.860}
{"bond": "C5:C10", "length_angstrom": 1.399}
{"bond": "C10:C11", "length_angstrom": 1.385}
{"bond": "C11:C2", "length_angstrom": 1.398}
{"bond": "C8-C6", "length_angstrom": 1.521}

{"angle": "C1-C2-C3", "value_degrees": 120.9}
{"angle": "C1-C2-C11", "value_degrees": 120.7}
{"angle": "C3-C2-C11", "value_degrees": 118.4}
{"angle": "C2-C3-C4", "value_degrees": 121.0}
{"angle": "C3-C4-C5", "value_degrees": 120.4}
{"angle": "C4-C5-C6", "value_degrees": 119.7}
{"angle": "C4-C5-C10", "value_degrees": 119.0}
{"angle": "C6-C5-C10", "value_degrees": 121.3}
{"angle": "C5-C6-C7", "value_degrees": 153.4}
{"angle": "C5-C6-C8", "value_degrees": 141.6}
{"angle": "C7-C6-C8", "value_degrees": 65.0}
{"angle": "C6-C7-C8", "value_degrees": 64.7}
{"angle": "C7-C8-Si9", "value_degrees": 121.0}
{"angle": "C7-C8-C6", "value_degrees": 50.3}

**CC(=O)Nc1ccc2cccnc2c1**

{"bond": "C1-C2", "length_angstrom": 1.510}
{"bond": "C2=O3", "length_angstrom": 1.214}
{"bond": "C2-N4", "length_angstrom": 1.372}
{"bond": "N4-C5", "length_angstrom": 1.404}
{"bond": "C5:C6", "length_angstrom": 1.419}
{"bond": "C6:C7", "length_angstrom": 1.370}
{"bond": "C7:C8", "length_angstrom": 1.414}
{"bond": "C8:C9", "length_angstrom": 1.412}
{"bond": "C9:C10", "length_angstrom": 1.369}
{"bond": "C10:C11", "length_angstrom": 1.414}
{"bond": "C11:N12", "length_angstrom": 1.313}
{"bond": "N12:C13", "length_angstrom": 1.365}
{"bond": "C13:C14", "length_angstrom": 1.409}
{"bond": "C14:C5", "length_angstrom": 1.377}
{"bond": "C13:C8", "length_angstrom": 1.416}

{"angle": "C1-C2-O3", "value_degrees": 122.3}
{"angle": "C1-C2-N4", "value_degrees": 113.6}
{"angle": "O3-C2-N4", "value_degrees": 124.2}
{"angle": "C2-N4-C5", "value_degrees": 129.3}
{"angle": "N4-C5-C6", "value_degrees": 122.4}
{"angle": "N4-C5-C14", "value_degrees": 117.4}
{"angle": "C6-C5-C14", "value_degrees": 120.2}
{"angle": "C5-C6-C7", "value_degrees": 119.4}
{"angle": "C6-C7-C8", "value_degrees": 121.6}
{"angle": "C7-C8-C9", "value_degrees": 123.4}
{"angle": "C7-C8-C13", "value_degrees": 118.7}
{"angle": "C9-C8-C13", "value_degrees": 117.9}
{"angle": "C8-C9-C10", "value_degrees": 119.0}
{"angle": "C9-C10-C11", "value_degrees": 118.7}